Proton affinities of FCOc1ccnnn1 (computed, gas phase, 298.15 K, ±2 kJ/mol)

ion formed,atom,proton affinity (kJ/mol)
FCOc1ccn[nH+]n1,N,880.1
FCOc1cc[nH+]nn1,N,878.3
FCOc1ccnn[nH+]1,N,857.4
FC[OH+]c1ccnnn1,O,670.9